Reaction energies, computed (gas phase, 298.15 K, ±3 kJ/mol)

reaction,type,reaction enthalpy (kJ/mol)
C#Cc1cccc(OCC(C)C)c1 + hydrogen ([H][H]) → C=Cc1cccc(OCC(C)C)c1,hydrogenation of the C#C bond to C=C,-171
CC(=O)Nc1cccc(CCC#N)c1 + water (O) → acetic acid (CC(=O)O) + N#CCCc1cccc(N)c1,hydrolysis of the C(=O)-N bond,5